Reaction enthalpies from bond strengths (computed, isolated molecules, 298.15 K, bond dissociation enthalpies in kcal/mol, from a machine-learned potential, ±0.5 kcal/mol)

C=CCc1ncon1 + N (ammonia) -> Nc1ncon1 + C=CC (propene)
Broken: C-C in C=CCc1ncon1 97.8, N-H in N (ammonia) 107.2
Formed: C-N in Nc1ncon1 115.3, C-H in C=CC (propene) 87.4
ΔH = 205.0 - 202.7 = 2.3 kcal/mol